A relaxed molecule, calculated positions (Å). Atoms in no particular order

Positions:
C1 -2.370 0.884 -2.244
H2 -1.684 0.396 1.312
O3 3.841 0.889 -0.525
H4 -3.211 0.547 -2.822
H5 1.985 0.746 1.193
O6 -1.094 2.122 -0.892
H7 -0.759 -0.666 -2.561
C8 0.973 -1.701 1.315
C9 1.870 2.139 -1.097
H10 2.045 -1.695 1.160
C11 -0.355 1.043 -1.287
C12 0.965 0.760 0.813
N13 -2.284 -5.107 2.370
H14 -2.850 -1.717 1.859
C15 3.344 1.930 -0.882
C16 0.260 -0.507 1.205
H17 0.452 1.623 1.243
H18 -3.016 2.791 -1.279
H19 1.564 3.033 -0.547
C20 -1.781 -1.705 1.707
C21 1.015 0.934 -0.718
C22 -1.733 -4.118 2.124
C23 -1.121 -0.524 1.403
C24 -2.315 2.005 -1.487
C25 -1.055 -2.893 1.815
H26 1.743 2.391 -2.156
H27 3.980 2.808 -1.093
C28 -1.087 0.255 -2.113
H29 0.882 -3.813 1.706
H30 1.471 0.040 -1.147
C31 0.327 -2.890 1.618

SMILES: N#Cc1ccc(C[C@H](CC=O)c2ccco2)cc1